**Computed vibrations (isolated molecules, harmonic)**

O/N=C/[C@@H]1C[C@H]2CCC[C@H]21, C8H13NO

Harmonic vibrations (cm^-1): 47, 74, 164, 199, 230, 315, 329, 377, 394, 444, 537, 586, 606, 775, 827, 854, 861, 866, 903, 929, 946, 954, 968, 982, 994, 1047, 1076, 1077, 1108, 1164, 1183, 1201, 1215, 1242, 1261, 1268, 1278, 1288, 1291, 1320, 1338, 1343, 1358, 1362, 1449, 1482, 1488, 1494, 1512, 1699, 3036, 3038, 3042, 3054, 3080, 3085, 3089, 3094, 3096, 3098, 3107, 3115, 3848
Zero-point energy: 529 kJ/mol
Entropy at 298.15 K (vibrations below 60 cm^-1 counted as 60): 397.3 J/(mol K)
Rotational constants (GHz): 3.492, 0.684, 0.631

CC(=O)OC[C@@H](O)Cc1ccccc1, C11H14O3

Harmonic vibrations (cm^-1): 23, 33, 42, 64, 90, 94, 155, 203, 259, 310, 322, 358, 399, 412, 436, 448, 510, 595, 608, 628, 632, 691, 713, 758, 825, 842, 862, 878, 932, 941, 985, 989, 1006, 1016, 1019, 1050, 1066, 1075, 1101, 1129, 1155, 1172, 1194, 1199, 1234, 1279, 1309, 1315, 1326, 1338, 1363, 1389, 1405, 1427, 1460, 1479, 1487, 1488, 1492, 1495, 1534, 1632, 1655, 1782, 2984, 3059, 3068, 3082, 3110, 3143, 3144, 3168, 3171, 3184, 3185, 3195, 3206, 3768
Zero-point energy: 614 kJ/mol
Entropy at 298.15 K (vibrations below 60 cm^-1 counted as 60): 492.5 J/(mol K)
Rotational constants (GHz): 1.482, 0.360, 0.313